A relaxed molecule: calculated positions (Å); atoms in no particular order

27
C9H16OSi
H -2.978 -0.654 1.129
H -2.749 2.820 0.438
C 1.601 -2.128 -1.398
H 0.361 2.734 2.139
H 1.386 -4.041 -2.456
H 0.139 1.377 3.239
C 0.113 0.044 0.296
C 0.389 0.134 -1.014
C -0.375 2.035 2.537
H -2.476 1.667 -0.867
H -1.116 2.607 3.099
H 1.499 -0.452 -2.809
H -1.260 2.894 -0.502
H 0.690 -0.672 0.884
C 1.408 -0.651 -1.750
C 2.659 -1.105 -1.080
H 0.991 -2.503 -0.589
O 2.539 -2.757 -3.483
H 3.551 -1.159 -1.685
C -2.463 -0.086 1.904
H -0.171 0.835 -1.626
C -1.989 2.214 -0.058
Si -1.183 1.057 1.165
H 2.785 -0.838 -0.041
H -2.005 -0.800 2.591
H -3.212 0.477 2.463
C 1.860 -3.047 -2.524

Bonds of each atom but hydrogen, with their lengths:
C3: C15 1.531, C16 1.506, H17 1.080, C27 1.476
C7: C8 1.342, H14 1.091, Si23 1.860
C8: C7 1.342, C15 1.482, H21 1.086
C9: H4 1.090, H6 1.091, H11 1.092, Si23 1.869
C15: C3 1.531, C8 1.482, H12 1.081, C16 1.490
C16: C3 1.506, C15 1.490, H19 1.079, H24 1.080
O18: C27 1.210
C20: H1 1.090, Si23 1.868, H25 1.092, H26 1.091
C22: H2 1.091, H10 1.091, H13 1.091, Si23 1.867
Si23: C7 1.860, C9 1.869, C20 1.868, C22 1.867
C27: C3 1.476, H5 1.103, O18 1.210

Double bonds: C7=C8, O18=C27

C7=C8 E: Si23 and C15 on opposite sides

SMILES: C[Si](C)(C)/C=C/[C@H]1C[C@@H]1C=O

Atoms in the order of the SMILES: C9, Si23, C20, C22, C7, C8, C15, C16, C3, C27, O18